Calculated reaction energies (gas phase, 298.15 K, machine-learned potential, ±0.8 kcal/mol)

reaction: type; heat of reaction (kcal/mol); ΔG (kcal/mol)
C=CC(CC(C)=O)NC=CCN + BrBr (bromine) -> CC(=O)CC(NC=CCN)C(Br)CBr: addition of bromine to the C=C bond; -30.6; -18.6
C=CC(CC(C)=O)NC=CCN + C (methane) -> C=CC(C)NC=CCN + CC(C)=O (acetone): exchange of groups with methane; 3.0; 0.4
C=CC(OCC=CC#CC)[N+](=O)[O-] + ClCl (chlorine) -> C=CC(Cl)(OCC=CC#CC)[N+](=O)[O-] + Cl (hydrogen chloride): chlorination of a saturated carbon; -22.3; -22.5
C=CC(OCC=CC#CC)[N+](=O)[O-] + O (water) -> C=CC(OCCC(O)C#CC)[N+](=O)[O-]: addition of water to the C=C bond; -5.1; 6.0
NC(=O)c1ccnc(Br)c1C(=O)O + C (methane) -> Cc1ccnc(Br)c1C(=O)O + NC=O (formamide): exchange of groups with methane; 5.3; 2.2
NC(=O)c1ccnc(Br)c1C(=O)O + C (methane) -> Cc1c(C(N)=O)ccnc1Br + O=CO (formic acid): exchange of groups with methane; 3.5; 1.1